Vibrations (computed, isolated molecules, harmonic):

C=CN[C@@H](C(=O)O)P(C)C, C6H12NO2P:

Frequencies (harmonic, cm-1): 48, 83, 106, 142, 168, 186, 210, 210, 244, 252, 310, 319, 342, 477, 587, 628, 636, 688, 694, 731, 736, 754, 810, 842, 862, 891, 904, 938, 979, 995, 1021, 1064, 1174, 1231, 1236, 1315, 1323, 1338, 1342, 1388, 1460, 1463, 1468, 1479, 1483, 1490, 1696, 1822, 3027, 3032, 3036, 3122, 3128, 3130, 3136, 3168, 3189, 3264, 3559, 3638
Zero-point energy: 4.897 eV
Entropy at 298.15 K (vibrations below 60 cm^-1 counted as 60): 447.1 J/(mol K)
Rotational constants (GHz): 1.643, 0.843, 0.751

c1ccc2c(c1)CCCC[C@@H]1NCN[C@@H]21, C13H18N2:

Frequencies (harmonic, cm-1): 68, 93, 105, 154, 163, 234, 274, 278, 301, 332, 356, 403, 444, 474, 500, 532, 581, 597, 641, 677, 737, 766, 768, 787, 807, 831, 873, 876, 899, 926, 955, 963, 975, 1003, 1006, 1028, 1037, 1061, 1069, 1083, 1101, 1114, 1132, 1154, 1162, 1174, 1182, 1200, 1217, 1228, 1238, 1259, 1296, 1304, 1314, 1331, 1343, 1356, 1361, 1381, 1390, 1396, 1402, 1406, 1437, 1458, 1486, 1488, 1493, 1501, 1509, 1527, 1544, 1626, 1652, 2961, 2965, 3006, 3022, 3028, 3031, 3050, 3063, 3074, 3083, 3092, 3098, 3164, 3183, 3198, 3207, 3511, 3562
Zero-point energy: 8.004 eV
Entropy at 298.15 K (vibrations below 60 cm^-1 counted as 60): 451.0 J/(mol K)
Rotational constants (GHz): 0.889, 0.562, 0.393

C1CS[C@@H]2CCNC[C@@H]2C1, C8H15NS:

Frequencies (harmonic, cm-1): 129, 150, 195, 276, 305, 319, 332, 380, 396, 446, 511, 538, 620, 691, 753, 809, 817, 849, 885, 901, 921, 946, 964, 998, 1029, 1057, 1076, 1082, 1112, 1146, 1151, 1183, 1201, 1215, 1240, 1266, 1279, 1301, 1322, 1329, 1333, 1354, 1365, 1384, 1386, 1409, 1426, 1474, 1481, 1485, 1488, 1501, 1507, 1512, 2929, 2931, 3024, 3026, 3035, 3038, 3044, 3054, 3070, 3073, 3085, 3089, 3103, 3107, 3543
Zero-point energy: 6.160 eV
Entropy at 298.15 K (vibrations below 60 cm^-1 counted as 60): 382.8 J/(mol K)
Rotational constants (GHz): 1.933, 0.963, 0.777

C1CS[C@@H]2CCNC[C@H]2C1, C8H15NS:

Frequencies (harmonic, cm-1): 113, 129, 210, 275, 299, 332, 345, 368, 374, 434, 470, 514, 562, 699, 767, 812, 822, 852, 886, 898, 917, 959, 993, 1006, 1038, 1061, 1094, 1102, 1129, 1136, 1160, 1183, 1198, 1212, 1236, 1260, 1282, 1299, 1317, 1326, 1333, 1356, 1377, 1386, 1391, 1397, 1428, 1470, 1484, 1485, 1488, 1494, 1502, 1512, 2919, 2934, 2996, 3007, 3029, 3035, 3036, 3043, 3061, 3074, 3080, 3085, 3095, 3105, 3537
Zero-point energy: 6.150 eV
Entropy at 298.15 K (vibrations below 60 cm^-1 counted as 60): 386.3 J/(mol K)
Rotational constants (GHz): 2.021, 0.923, 0.673

C=C(C)[C@@H](N)Cc1ccc(F)cc1, C11H14FN:

Frequencies (harmonic, cm-1): 38, 49, 60, 66, 165, 177, 194, 269, 290, 304, 362, 367, 423, 428, 446, 492, 542, 555, 566, 646, 722, 739, 775, 816, 832, 849, 862, 875, 920, 922, 960, 978, 989, 1003, 1035, 1050, 1070, 1108, 1117, 1177, 1182, 1234, 1258, 1265, 1303, 1320, 1330, 1339, 1372, 1395, 1415, 1448, 1460, 1482, 1491, 1507, 1552, 1642, 1652, 1660, 1702, 2972, 3038, 3049, 3103, 3108, 3134, 3138, 3177, 3184, 3214, 3215, 3227, 3490, 3576
Zero-point energy: 6.191 eV
Entropy at 298.15 K (vibrations below 60 cm^-1 counted as 60): 471.4 J/(mol K)
Rotational constants (GHz): 2.306, 0.341, 0.323

C[C@@H](c1ccc2cccnc2n1)C1(NCCl)CC1, C14H16ClN3:

Frequencies (harmonic, cm-1): 13, 37, 54, 57, 100, 150, 163, 176, 210, 225, 241, 272, 298, 327, 352, 404, 414, 445, 488, 497, 529, 542, 565, 578, 595, 619, 639, 677, 740, 748, 789, 791, 798, 836, 859, 890, 922, 934, 946, 956, 966, 971, 990, 1001, 1040, 1051, 1056, 1064, 1090, 1111, 1114, 1143, 1148, 1197, 1198, 1215, 1223, 1256, 1271, 1279, 1314, 1322, 1329, 1361, 1371, 1402, 1404, 1412, 1456, 1463, 1487, 1488, 1496, 1505, 1508, 1527, 1537, 1594, 1651, 1654, 3045, 3081, 3117, 3117, 3137, 3146, 3150, 3162, 3176, 3179, 3194, 3198, 3211, 3235, 3249, 3582
Zero-point energy: 7.595 eV
Entropy at 298.15 K (vibrations below 60 cm^-1 counted as 60): 534.0 J/(mol K)
Rotational constants (GHz): 0.952, 0.192, 0.181